Computed reaction enthalpies from bond strengths (isolated molecules, 298.15 K, bond dissociation enthalpies in kcal/mol, ±0.4 kcal/mol)

C=C=CC=O + water (O) -> formic acid (O=CO) + allene (C=C=C); broken C-C in C=C=CC=O 76.5, O-H in water (O) 118.6; formed C-O in formic acid (O=CO) 109.2, C-H in allene (C=C=C) 90.6; ΔH 195.1 - 199.8 = -4.7 kcal/mol

C=C=CCOC + hydrogen chloride (Cl) -> C=C=CCOCCl + hydrogen ([H][H]); broken C-H in C=C=CCOC 96.4, Cl-H in hydrogen chloride (Cl) 103.0; formed C-Cl in C=C=CCOCCl 83.0, H-H in hydrogen ([H][H]) 104.1; ΔH 199.4 - 187.1 = 12.3 kcal/mol